# Conformers, calculated (gas phase, atoms numbered as in the SMILES, hydrogens last, machine-learned potential, ±0.1 kcal/mol)

## CP(C)C[Si](C)(C)c1cc2ncccc2c(OC/C=N\O)c1O

| conformer | shape | ΔE (kcal/mol) |
| --- | --- | --- |
| 1 | C1-P2-C4-Si5 179°; P2-C4-Si5-C6 -179°; C4-Si5-C8-C9 -118°; C15-C16-O17-C18 -83°; C16-O17-C18-C19 178° | 0.00 |
| 2 | C1-P2-C4-Si5 -86°; P2-C4-Si5-C6 -74°; C4-Si5-C8-C9 119°; C15-C16-O17-C18 78°; C16-O17-C18-C19 61°; hydrogen bond O23-H···O21 2.09 Å | 0.75 |
| 3 | C1-P2-C4-Si5 -88°; P2-C4-Si5-C6 -67°; C4-Si5-C8-C9 1°; C15-C16-O17-C18 -75°; C16-O17-C18-C19 -68° | 1.52 |
| 4 | C1-P2-C4-Si5 91°; P2-C4-Si5-C6 -157°; C4-Si5-C8-C9 -105°; C15-C16-O17-C18 137°; C16-O17-C18-C19 -36° | 2.30 |

## CC(=O)Nc1cocc1N(C)C

| conformer | shape | ΔE (kcal/mol) |
| --- | --- | --- |
| 1 | C1-C2-N4-C5 174°; C2-N4-C5-C6 -2°; C8-C9-N10-C11 106° | 0.00 |
| 2 | C1-C2-N4-C5 6°; C2-N4-C5-C6 -114°; C8-C9-N10-C11 1° | 2.48 |
| 3 | C1-C2-N4-C5 1°; C2-N4-C5-C6 26°; C8-C9-N10-C11 -112° | 3.16 |

## CCC/C=C/c1cccc(NC(C)=O)c1

| conformer | shape | ΔE (kcal/mol) |
| --- | --- | --- |
| 1 | C1-C2-C3-C4 -178°; C2-C3-C4-C5 -118°; C4-C5-C6-C7 173°; C9-C10-N11-C12 -178°; C10-N11-C12-C13 178° | 0.00 |
| 2 | C1-C2-C3-C4 66°; C2-C3-C4-C5 -117°; C4-C5-C6-C7 12°; C9-C10-N11-C12 177°; C10-N11-C12-C13 -178° | 0.34 |
| 3 | C1-C2-C3-C4 178°; C2-C3-C4-C5 119°; C4-C5-C6-C7 -11°; C9-C10-N11-C12 179°; C10-N11-C12-C13 -177° | 0.36 |
| 4 | C1-C2-C3-C4 66°; C2-C3-C4-C5 -116°; C4-C5-C6-C7 -9°; C9-C10-N11-C12 -176°; C10-N11-C12-C13 178° | 0.36 |
| 5 | C1-C2-C3-C4 178°; C2-C3-C4-C5 119°; C4-C5-C6-C7 12°; C9-C10-N11-C12 -177°; C10-N11-C12-C13 176° | 0.40 |